## Computed enthalpies of isomers of C14H25ClF3NO3 (isolated molecules, 298.15 K, ±1.3 kJ/mol)

| isomer | ΔH relative to the lowest isomer listed (kJ/mol) |
| --- | --- |
| CCO[C@H]1CCC[C@H](OC)[C@H](N(C)CCl)C[C@H]1OC(F)(F)F | 0 |
| CCO[C@H]1CCC[C@H](OC)[C@H](N(C)CCl)C[C@@H]1OC(F)(F)F | 9 |
| CCO[C@H]1CCC[C@@H](OC)[C@H](N(C)CCl)C[C@H]1OC(F)(F)F | 17 |
| CCO[C@H]1CCC[C@H](OC)[C@@H](N(C)CCl)C[C@H]1OC(F)(F)F | 17 |